Calculated acidities of N#Cc1ccc(NC(N)=S)cc1 (isolated molecules, 298.15 K, ±2 kJ/mol)

| ion formed | atom | deprotonation enthalpy (kJ/mol) |
| --- | --- | --- |
| N#Cc1ccc([N-]C(N)=S)cc1 | N | 1368 |
| N#Cc1ccc(NC([NH-])=S)cc1 | N | 1373 |